Geometry and vibrations of CC#C[C@H]1CC[C@H]1[N+](=O)[O-], C7H9NO2, computed (gas phase, Å, at the energy minimum):

19
CC#C[C@H]1CC[C@H]1[N+](=O)[O-]
H -0.4554 1.8958 -0.3662
H 2.5217 1.5795 0.3471
O -2.1091 0.8704 1.2249
H 1.7817 1.2006 -1.2268
C 1.0989 -0.0832 0.4983
C -1.2357 -2.3504 -2.0253
H 1.8235 -0.6863 1.0388
C 1.6213 1.2317 -0.1543
H 0.4457 2.9701 0.7298
C 0.3150 -0.9027 -0.4115
H 0.6943 1.0430 2.3383
N -1.1373 0.3200 1.7148
H -1.3091 -1.8972 -3.0119
C 0.2166 0.8381 1.3845
H -2.2382 -2.4308 -1.6099
O -1.1692 -0.6485 2.4589
C -0.3870 -1.5508 -1.1479
C 0.3534 1.9550 0.3568
H -0.8312 -3.3543 -2.1385

Vibrational wavenumbers, cm⁻¹: 16, 42, 59, 86, 159, 192, 264, 296, 338, 419, 504, 534, 561, 689, 734, 777, 816, 912, 932, 952, 994, 1052, 1056, 1059, 1078, 1122, 1174, 1218, 1242, 1249, 1266, 1275, 1356, 1367, 1413, 1420, 1489, 1491, 1492, 1506, 1608, 2319, 3051, 3085, 3100, 3108, 3127, 3128, 3129, 3154, 3168
Zero-point energy: 95.2 kcal/mol
Entropy at 298.15 K (vibrations below 60 cm^-1 counted as 60): 424.5 J/(mol K)
Rotational constants (GHz): 1.622, 1.142, 0.831